## Bond lengths and angles of CC(=O)CC[C@@H](O)[C@@H](O)C(C)C, calculated (isolated molecules, atoms numbered as in the SMILES, hydrogens last)

bond	length (Å)
C1-C2	1.504
C2=O3	1.217
C2-C4	1.509
C4-C5	1.526
C5-C6	1.526
C6-O7	1.424
C6-C8	1.533
C8-O9	1.421
C8-C10	1.521
C10-C11	1.526
C10-C12	1.524
C1-H13	1.085
C1-H14	1.089
C1-H15	1.091
C4-H16	1.094
C4-H17	1.091
C5-H18	1.093
C5-H19	1.090
C6-H20	1.094
O7-H21	0.966
C8-H22	1.099
O9-H23	0.965
C10-H24	1.094
C11-H25	1.090
C11-H26	1.092
C11-H27	1.089
C12-H28	1.087
C12-H29	1.092
C12-H30	1.090

angle	value (degrees)
C1-C2-O3	121.1
C1-C2-C4	116.3
O3-C2-C4	122.6
C2-C4-C5	115.1
C4-C5-C6	117.6
C5-C6-O7	112.7
C5-C6-C8	116.0
O7-C6-C8	105.4
C6-C8-O9	109.7
C6-C8-C10	115.4
O9-C8-C10	108.6
C8-C10-C11	111.2
C8-C10-C12	110.1
C11-C10-C12	110.2